Calculated positions (Å), relaxed positions (Å), forces (eV/Å, ±0.009) and work on the way back, half of force times distance (eV), distorted molecules. Atoms in the order of the SMILES, hydrogens last

COCCC(=O)/N=C\S(C)(=O)=O:

atom,x (Å),y (Å),z (Å),x0 (Å),y0 (Å),z0 (Å),Fx (eV/Å),Fy (eV/Å),Fz (eV/Å),work (eV)
C1,-0.884,3.760,-1.349,-0.884,3.760,-1.349,-0.034,-0.019,0.020,0.000
O2,-1.300,2.810,-0.395,-1.300,2.810,-0.395,-0.020,0.052,0.012,0.000
C3,-0.277,1.880,-0.121,-0.277,1.880,-0.121,0.031,-0.042,-0.049,0.000
C4,-0.836,0.878,0.862,-0.836,0.878,0.862,-0.020,-0.016,0.067,0.000
C5,0.199,-0.126,1.275,0.199,-0.126,1.275,-0.037,0.321,-0.313,0.000
O6,1.394,0.032,1.212,1.394,0.032,1.212,-0.014,-0.128,0.099,0.000
N7,-0.337,-1.277,1.911,-0.337,-1.277,1.911,0.055,-0.358,0.020,0.000
C8,-0.380,-2.406,1.357,-0.380,-2.406,1.357,-0.068,0.755,0.165,0.000
S9,0.097,-2.706,-0.363,0.097,-2.706,-0.363,-1.308,5.222,-3.003,0.000
C10,1.847,-2.882,-0.278,1.847,-2.882,-0.278,0.244,0.351,-0.263,0.000
O11,-0.295,-1.146,-1.305,-0.205,-1.506,-1.087,1.572,-5.748,3.639,1.502
O12,-0.491,-3.960,-0.725,-0.491,-3.960,-0.725,-0.275,-0.333,-0.334,0.000
H13,-1.708,4.453,-1.496,-1.708,4.453,-1.496,0.011,-0.008,-0.002,0.000
H14,-0.007,4.311,-0.999,-0.007,4.311,-0.999,0.009,0.008,0.000,0.000
H15,-0.641,3.280,-2.301,-0.641,3.280,-2.301,0.008,-0.001,-0.004,0.000
H16,0.036,1.368,-1.037,0.036,1.368,-1.037,-0.016,-0.026,0.036,0.000
H17,0.599,2.383,0.300,0.599,2.383,0.300,0.006,0.023,0.016,0.000
H18,-1.692,0.358,0.434,-1.692,0.358,0.434,0.031,-0.012,-0.021,0.000
H19,-1.184,1.388,1.763,-1.184,1.388,1.763,0.012,0.031,0.035,0.000
H20,-0.756,-3.284,1.876,-0.756,-3.284,1.876,-0.001,-0.100,-0.176,0.000
H21,2.262,-1.959,0.121,2.262,-1.959,0.121,-0.018,0.032,-0.014,0.000
H22,2.174,-3.052,-1.303,2.174,-3.052,-1.303,-0.011,0.032,0.015,0.000
H23,2.087,-3.740,0.344,2.087,-3.740,0.344,-0.156,-0.037,0.056,0.000

Sum of the work: 1.502 eV. Energy above the relaxed shape: 2.447 eV

S/N=C\C=C\C1CCC1:

atom,x (Å),y (Å),z (Å),x0 (Å),y0 (Å),z0 (Å),Fx (eV/Å),Fy (eV/Å),Fz (eV/Å),work (eV)
S1,-2.771,3.354,1.229,-2.781,3.381,1.187,-0.107,-0.734,-2.281,0.039
N2,-1.781,2.741,2.371,-1.735,2.780,2.386,0.169,0.484,1.559,0.025
C3,-0.958,1.812,2.095,-0.940,1.823,2.065,0.241,-0.597,-0.924,0.013
C4,-0.813,1.158,0.806,-0.805,1.156,0.780,3.037,-2.945,0.823,0.004
C5,0.100,0.100,0.584,0.079,0.167,0.588,-3.788,4.046,0.510,0.176
C6,0.224,-0.589,-0.655,0.274,-0.563,-0.686,1.637,0.692,-2.237,0.085
C7,0.231,-2.078,-0.719,0.223,-2.113,-0.671,-1.862,-2.691,3.796,0.146
C8,1.341,-2.087,-1.651,1.355,-2.117,-1.721,1.196,-1.984,-4.508,0.196
C9,1.720,-0.711,-1.292,1.712,-0.689,-1.259,0.575,1.722,2.605,0.060
H10,-3.374,4.230,1.945,-3.344,4.284,1.992,-0.610,1.028,1.154,0.046
H11,-0.338,1.479,2.910,-0.292,1.477,2.867,0.243,-0.154,0.228,0.001
H12,-1.418,1.407,0.006,-1.441,1.476,-0.037,-1.283,0.733,-1.392,0.070
H13,0.681,-0.125,1.403,0.708,-0.139,1.422,1.503,-0.924,1.569,0.042
H14,-0.405,-0.215,-1.464,-0.399,-0.176,-1.452,-0.191,0.322,0.260,0.007
H15,-0.740,-2.582,-0.957,-0.724,-2.586,-0.920,0.885,0.336,0.108,0.008
H16,0.569,-2.485,0.326,0.575,-2.496,0.287,-0.597,0.571,-1.732,0.029
H17,2.107,-2.886,-1.620,2.121,-2.885,-1.643,-0.442,0.428,0.126,-0.004
H18,0.955,-2.074,-2.727,0.953,-2.114,-2.732,0.383,-0.197,1.214,0.001
H19,2.079,0.059,-1.964,2.022,0.041,-2.002,-0.290,-0.160,-0.531,0.020
H20,2.476,-0.721,-0.465,2.440,-0.709,-0.448,-0.700,0.022,-0.348,0.010

Sum of the work: 0.971 eV. Energy above the relaxed shape: 0.972 eV

C=C[C@@H](OC(C)=N)C1CC1:

atom,x (Å),y (Å),z (Å),x0 (Å),y0 (Å),z0 (Å),Fx (eV/Å),Fy (eV/Å),Fz (eV/Å),work (eV)
C1,-0.401,2.362,-1.831,-0.523,2.379,-1.638,0.337,-2.910,6.363,0.569
C2,-0.833,1.024,-1.678,-0.718,1.063,-1.672,2.620,2.247,-1.350,0.190
C3,-0.253,0.079,-0.644,-0.232,0.079,-0.652,0.027,-4.567,-2.986,0.012
O4,0.491,0.746,0.386,0.441,0.806,0.388,-22.017,11.657,-11.095,0.889
C5,1.331,0.273,0.820,1.548,0.262,0.927,28.022,-11.954,12.799,3.791
C6,2.223,1.192,1.989,2.105,1.180,1.972,-10.136,-1.892,-1.546,0.623
N7,2.091,-0.775,0.388,2.005,-0.862,0.550,0.080,-0.909,2.965,0.276
C8,-1.356,-0.796,-0.104,-1.375,-0.710,-0.077,-1.441,5.755,3.400,0.307
C9,-1.114,-2.214,0.416,-1.127,-2.077,0.490,3.173,-0.041,7.902,0.269
C10,-1.748,-2.012,-0.732,-1.837,-1.928,-0.826,-7.550,0.624,-7.150,0.698
H11,-0.791,3.135,-2.358,-0.922,3.013,-2.416,-1.216,1.419,-2.469,0.065
H12,0.027,2.881,-0.794,0.034,2.843,-0.838,-0.502,-1.698,-2.740,0.091
H13,-1.307,0.498,-2.534,-1.285,0.618,-2.481,0.064,0.442,0.860,0.050
H14,0.499,-0.962,-1.091,0.482,-0.610,-1.105,-1.352,3.860,0.796,0.685
H15,1.421,1.306,2.739,1.343,1.387,2.721,0.324,0.247,0.212,-0.005
H16,2.874,0.636,2.382,2.974,0.740,2.450,5.678,-3.767,2.414,0.170
H17,2.327,2.080,1.604,2.384,2.128,1.514,1.575,4.579,-2.125,0.250
H18,2.893,-1.148,1.212,2.850,-1.075,1.067,-3.104,2.055,-3.056,0.363
H19,-2.193,0.086,0.393,-2.140,-0.107,0.394,2.000,-3.370,-1.031,0.378
H20,0.000,-2.467,0.502,-0.109,-2.432,0.473,-1.922,0.048,-0.157,0.108
H21,-1.775,-2.340,1.332,-1.712,-2.376,1.345,1.326,-0.424,-1.139,0.042
H22,-2.938,-2.073,-0.963,-2.897,-2.124,-0.866,2.911,-0.445,1.033,0.121
H23,-1.272,-2.077,-1.643,-1.291,-2.199,-1.719,1.102,-0.961,-1.900,0.120

Sum of the work: 10.063 eV. Energy above the relaxed shape: 9.390 eV